**Molecules in contact (calculated, gas phase, best geometry found, against the relaxed molecules far apart, ±0.004 eV)**

pair,interaction energy (eV)
OC[P@@H]CCF with CCO,-0.196

23
OC[P@@H]CCF and CCO, interaction energy -0.196 eV
O 0.38 -0.48 0.19
C -0.68 -0.94 -0.64
P -0.75 -2.78 -0.75
C 1.05 -3.15 -1.03
C 1.90 -3.22 0.21
F 1.50 -4.31 0.99
H 0.39 0.49 0.13
H -0.57 -0.57 -1.66
H -1.65 -0.61 -0.27
H -0.78 -3.03 0.64
H 1.13 -4.09 -1.57
H 1.44 -2.36 -1.68
H 1.80 -2.32 0.82
H 2.95 -3.39 -0.04
C -1.22 4.27 0.55
C -1.10 2.76 0.48
O 0.21 2.35 0.08
H -2.23 4.55 0.83
H -0.98 4.71 -0.42
H -0.53 4.67 1.29
H -1.77 2.35 -0.27
H -1.35 2.31 1.44
H 0.85 2.77 0.66